**Computed conformers of CN(C(F)F)C1(C(F)F)CCCC1 (isolated molecules, atoms numbered as in the SMILES, hydrogens last, machine-learned potential, ±0.4 kJ/mol)**

conformer  shape                                                    energy above the lowest (kJ/mol)
1          C1-N2-C3-F4 -57°; C1-N2-C6-C7 71°; N2-C6-C7-F8 173°      0.00
2          C1-N2-C3-F4 -172°; C1-N2-C6-C7 -78°; N2-C6-C7-F8 -180°   7.76
3          C1-N2-C3-F4 66°; C1-N2-C6-C7 -170°; N2-C6-C7-F8 -54°     8.10
4          C1-N2-C3-F4 62°; C1-N2-C6-C7 87°; N2-C6-C7-F8 75°        8.25
5          C1-N2-C3-F4 -161°; C1-N2-C6-C7 -173°; N2-C6-C7-F8 -166°  17.01